Computed conformers (isolated molecules, atoms numbered as in the SMILES, hydrogens last, ±0.004 eV)

**NCCS(=O)(=O)[C@@]1(B(O)O)CS[C@@H]2CCCN[C@H]2C1**

conformer: shape, relative energy (eV)
1: H20-N1-C2-C3 74°; N1-C2-C3-S4 176°; C2-C3-S4-O5 -151°; C3-S4-C7-B8 61°; S4-C7-B8-O9 -127°; S4 on C7 equatorial; B8 on C7 axial; C14 on C13 equatorial; N17 on C18 equatorial; S12 on C13 equatorial; C19 on C18 equatorial; hydrogen bond O10-H···O5 1.97 Å, 0.000
2: H20-N1-C2-C3 74°; N1-C2-C3-S4 -162°; C2-C3-S4-O5 51°; C3-S4-C7-B8 -48°; S4-C7-B8-O9 -83°; S4 on C7 equatorial; B8 on C7 axial; C14 on C13 equatorial; N17 on C18 equatorial; S12 on C13 equatorial; C19 on C18 equatorial, 0.110
3: H20-N1-C2-C3 167°; N1-C2-C3-S4 -175°; C2-C3-S4-O5 20°; C3-S4-C7-B8 170°; S4-C7-B8-O9 145°; S4 on C7 equatorial; B8 on C7 axial; C14 on C13 equatorial; N17 on C18 equatorial; S12 on C13 equatorial; C19 on C18 equatorial; hydrogen bond O10-H···O5 1.87 Å, 0.111
4: H20-N1-C2-C3 -52°; N1-C2-C3-S4 -60°; C2-C3-S4-O5 86°; C3-S4-C7-B8 73°; S4-C7-B8-O9 93°; S4 on C7 equatorial; B8 on C7 axial; C14 on C13 equatorial; N17 on C18 equatorial; S12 on C13 equatorial; C19 on C18 equatorial, 0.191
5: H20-N1-C2-C3 -59°; N1-C2-C3-S4 179°; C2-C3-S4-O5 -72°; C3-S4-C7-B8 162°; S4-C7-B8-O9 74°; S4 on C7 equatorial; B8 on C7 axial; C14 on C13 equatorial; N17 on C18 equatorial; S12 on C13 equatorial; C19 on C18 equatorial, 0.278

**NCCS(=O)(=O)[C@@]1(B(O)O)CS[C@H]2CCCN[C@H]2C1**

1: H20-N1-C2-C3 -169°; N1-C2-C3-S4 -175°; C2-C3-S4-O5 -24°; C3-S4-C7-B8 -173°; S4-C7-B8-O9 -148°; hydrogen bond O10-H···O5 1.89 Å, 0.000
2: H20-N1-C2-C3 -175°; N1-C2-C3-S4 -80°; C2-C3-S4-O5 -73°; C3-S4-C7-B8 62°; S4-C7-B8-O9 -146°; hydrogen bond N1-H···O6 2.25 Å; hydrogen bond O10-H···O5 1.89 Å, 0.010
3: H20-N1-C2-C3 -72°; N1-C2-C3-S4 -168°; C2-C3-S4-O5 168°; C3-S4-C7-B8 -174°; S4-C7-B8-O9 142°; hydrogen bond O10-H···O6 2.00 Å, 0.018
4: H20-N1-C2-C3 169°; N1-C2-C3-S4 176°; C2-C3-S4-O5 -83°; C3-S4-C7-B8 173°; S4-C7-B8-O9 -118°, 0.264
5: H20-N1-C2-C3 66°; N1-C2-C3-S4 -59°; C2-C3-S4-O5 -38°; C3-S4-C7-B8 -177°; S4-C7-B8-O9 67°, 0.312

**COC[C@@H](O)CC(=O)OC**

1: C1-O2-C3-C4 -178°; O2-C3-C4-O5 178°; C3-C4-O5-H17 -179°; C3-C4-C6-C7 179°; C4-C6-C7-O8 15°; hydrogen bond O5-H···O8 2.07 Å, 0.000
2: C1-O2-C3-C4 -178°; O2-C3-C4-O5 57°; C3-C4-O5-H17 -46°; C3-C4-C6-C7 71°; C4-C6-C7-O8 -2°; hydrogen bond O5-H···O2 2.21 Å, 0.049
3: C1-O2-C3-C4 175°; O2-C3-C4-O5 -59°; C3-C4-O5-H17 45°; C3-C4-C6-C7 69°; C4-C6-C7-O8 6°; hydrogen bond O5-H···O2 2.25 Å, 0.049
4: C1-O2-C3-C4 -173°; O2-C3-C4-O5 59°; C3-C4-O5-H17 -44°; C3-C4-C6-C7 -66°; C4-C6-C7-O8 66°; hydrogen bond O5-H···O2 2.22 Å, 0.074
5: C1-O2-C3-C4 180°; O2-C3-C4-O5 -56°; C3-C4-O5-H17 44°; C3-C4-C6-C7 65°; C4-C6-C7-O8 -103°; hydrogen bond O5-H···O2 2.19 Å, 0.092

**O[C@H](C(F)F)[C@@H](O)Cc1ccncc1**

1: H15-O1-C2-C3 -55°; O1-C2-C3-F4 52°; O1-C2-C6-O7 62°; C2-C6-O7-H19 -56°; C2-C6-C8-C9 64°, 0.000
2: H15-O1-C2-C3 -48°; O1-C2-C3-F4 -61°; O1-C2-C6-O7 179°; C2-C6-O7-H19 -180°; C2-C6-C8-C9 180°, 0.002
3: H15-O1-C2-C3 174°; O1-C2-C3-F4 -170°; O1-C2-C6-O7 -57°; C2-C6-O7-H19 176°; C2-C6-C8-C9 -175°, 0.034
4: H15-O1-C2-C3 92°; O1-C2-C3-F4 162°; O1-C2-C6-O7 50°; C2-C6-O7-H19 70°; C2-C6-C8-C9 66°; hydrogen bond O1-H···O7 2.13 Å, 0.043
5: H15-O1-C2-C3 95°; O1-C2-C3-F4 -79°; O1-C2-C6-O7 46°; C2-C6-O7-H19 70°; C2-C6-C8-C9 167°; hydrogen bond O1-H···O7 2.10 Å, 0.064

**NC(=O)CC(=O)/N=C\O**

1: H10-N1-C2-O3 171°; N1-C2-C4-C5 53°; C2-C4-C5-O6 117°; C4-C5-N7-C8 -177°; N7-C8-O9-H15 -1°; hydrogen bond N1-H···N7 2.13 Å; hydrogen bond O9-H···O6 1.62 Å, 0.000
2: H10-N1-C2-O3 6°; N1-C2-C4-C5 24°; C2-C4-C5-O6 -17°; C4-C5-N7-C8 -180°; N7-C8-O9-H15 -1°; hydrogen bond N1-H···O6 1.98 Å; hydrogen bond O9-H···O6 1.66 Å, 0.023
3: H10-N1-C2-O3 168°; N1-C2-C4-C5 36°; C2-C4-C5-O6 -33°; C4-C5-N7-C8 179°; N7-C8-O9-H15 -1°; hydrogen bond N1-H···O6 2.01 Å; hydrogen bond O9-H···O6 1.65 Å, 0.024
4: H10-N1-C2-O3 168°; N1-C2-C4-C5 143°; C2-C4-C5-O6 115°; C4-C5-N7-C8 174°; N7-C8-O9-H15 2°; hydrogen bond O9-H···O6 1.65 Å, 0.101

**c1cc(Nc2ccnc(/N=N/c3cnno3)n2)c2cc[nH]c2c1**

1: C2-C3-N4-C5 -121°; C3-N4-C5-C6 -1°; N8-C9-N10-N11 143°; N10-N11-C12-C13 2°, 0.000
2: C2-C3-N4-C5 123°; C3-N4-C5-C6 0°; N8-C9-N10-N11 45°; N10-N11-C12-C13 4°, 0.010
3: C2-C3-N4-C5 122°; C3-N4-C5-C6 1°; N8-C9-N10-N11 -43°; N10-N11-C12-C13 179°, 0.024
4: C2-C3-N4-C5 44°; C3-N4-C5-C6 5°; N8-C9-N10-N11 42°; N10-N11-C12-C13 1°, 0.027
5: C2-C3-N4-C5 43°; C3-N4-C5-C6 5°; N8-C9-N10-N11 40°; N10-N11-C12-C13 179°, 0.035